## Calculated proton affinities (gas phase, 298.15 K, ±0.02 eV)

### OCc1cccnc1Br

ion formed,atom,proton affinity (eV)
OCc1ccc[nH+]c1Br,N,9.534
[OH2+]Cc1cccnc1Br,O,8.237

### OCc1cccnc1CO

ion formed,atom,proton affinity (eV)
OCc1ccc[nH+]c1CO,N,9.982

### 2-hydroxypyridine (Oc1ccccn1)

ion formed,atom,proton affinity (eV)
Oc1cccc[nH+]1,N,9.465
[OH2+]c1ccccn1,O,7.623

### 3-hydroxypyridine (Oc1cccnc1)

ion formed,atom,proton affinity (eV)
Oc1ccc[nH+]c1,N,9.645
[OH2+]c1cccnc1,O,7.396